# Computed geometry (gas phase, Å, at the energy minimum)

32
C12H14F3NO2
H -2.4004 -1.0891 1.8765
C -0.3900 -0.0337 -1.9565
C 0.9532 3.4324 0.5417
O 1.5824 2.4152 -0.0794
H -1.1982 -1.8542 -1.2225
F 0.5103 3.1002 1.7552
H -0.2421 -3.5259 -0.0117
C -0.1514 -0.8018 0.3384
C 0.3389 1.1317 -1.6843
H -0.2524 -0.5700 3.1347
C 0.1777 -3.1975 0.9382
H 0.9821 0.5442 1.5933
C 0.1667 -1.4997 2.7490
H 1.2214 3.0025 -2.4661
H 1.2509 -1.3965 2.6973
C 0.6228 2.1323 -2.7118
O 0.5632 3.0318 -4.7128
H 0.1692 2.8039 -5.5578
C 0.7970 1.2924 -0.3831
F 1.8194 4.4196 0.6711
H -2.1583 -2.7867 2.3099
H 1.2576 -3.1090 0.8187
F -0.0979 3.8757 -0.1481
H -0.0582 -2.2898 3.4651
C -1.9449 -2.0265 1.5572
C -0.6307 -0.9693 -0.9696
H -0.7604 -0.1856 -2.9596
N 0.1693 1.9714 -3.8955
H -0.0238 -3.9704 1.6811
C -0.4295 -1.8655 1.3925
C 0.5752 0.3511 0.6134
H -2.4193 -2.3333 0.6258
SMILES: CC(C)(C)c1ccc(/C=N/O)c(OC(F)(F)F)c1

32
C12H14F3NO2
H 3.0964 0.8758 -2.5838
C -2.5914 0.5173 2.4324
F -0.7583 -2.9796 3.8208
H 1.2576 -0.0331 -4.0429
C 2.3848 0.9811 -1.7641
C -1.5965 0.4472 1.3576
H 2.6603 -1.5313 -2.7003
O -1.1538 -1.8164 2.0525
C 0.3008 0.0756 -0.7388
H 1.9657 1.9855 -1.8093
H -3.3682 3.3537 2.9405
C 0.0376 -0.9398 0.1764
H 2.5224 -1.6289 -0.9463
C -0.4023 1.2753 -0.5862
H -2.8777 -0.4200 2.8878
O -2.8448 2.7460 2.4137
C 1.9617 -1.4627 -1.8666
H -0.2237 -0.6746 -3.3208
H 2.9269 0.8818 -0.8236
F 0.9308 -2.3433 2.6499
H 0.0937 1.0606 -3.2938
H -0.2330 2.0869 -1.2802
H -1.8527 2.3981 0.5039
H 0.5310 -1.8969 0.1200
C 0.5574 0.0782 -3.2140
C -1.3261 1.4630 0.4282
C -0.8823 -0.7411 1.1926
C -0.2886 -2.0012 3.0699
F -0.1495 -0.9129 3.8238
C 1.2950 -0.0901 -1.8806
H 1.2323 -2.2654 -1.9778
N -3.2056 1.5112 2.9591
SMILES: CC(C)(C)c1ccc(/C=N\O)c(OC(F)(F)F)c1

12
C3H5NO3
H -1.4156 0.2477 -2.6128
C -0.6247 -0.1773 -2.0158
H 0.8338 -1.3375 -2.0192
C 0.7584 -0.2301 1.1176
H 0.1280 0.8420 2.8060
O 1.6725 -0.7905 1.6447
O 0.1721 -1.0297 -2.6543
O 0.5567 -0.5021 -0.2157
H -1.2001 0.3685 1.7098
C -0.1787 0.7347 1.7721
N -0.5500 0.1817 -0.7916
H -0.1525 1.6925 1.2594
SMILES: CC(=O)O/N=C\O

41
C15H17F2N5O2
C 0.5743 1.1861 -0.2387
C -0.6108 0.3198 0.2179
H 3.7932 0.0074 3.4511
H 0.4362 -1.0307 -1.6785
N -0.5573 -1.0473 -1.8309
N 2.1170 -2.9928 -4.1095
C -1.5662 1.2007 1.0592
H -2.5320 2.3616 -0.2976
C 0.7927 -0.0915 4.6652
H -1.0575 1.3919 2.0062
H -0.7948 -3.5045 -5.3958
H -2.4753 0.6438 1.2865
C 0.0204 -3.1780 -4.7769
H 1.0649 3.1205 -1.0297
N 2.1189 0.0588 4.6419
C -0.1284 -0.8873 1.0693
H 0.4927 -1.5368 0.4486
O 1.2475 -3.5684 -5.0909
H -1.1019 4.2034 -0.3319
O -2.1618 -1.8059 -3.2886
C 0.0276 -0.3912 3.5445
F -2.3928 -1.0658 -0.5043
F -2.0114 0.6842 -1.6967
H -0.3280 2.3834 -1.8076
N -1.9294 2.4917 0.5027
H 0.3177 0.0310 5.6301
H -1.0045 -1.4699 1.3537
C -1.3845 -0.2832 -0.9689
C 0.6521 -0.5465 2.3092
H 1.1683 1.3923 0.6544
N 1.4093 -2.3334 -3.3130
C -0.7612 3.2676 0.1091
C 2.0380 -0.4072 2.2853
C 0.1678 2.5259 -0.8476
H 2.5910 -0.5414 1.3651
C 0.0808 -2.4026 -3.6678
H -1.0435 -0.5095 3.6402
H -0.2106 3.5208 1.0204
C 2.7165 -0.1048 3.4594
H 1.2356 0.6377 -0.9158
C -1.0107 -1.7299 -2.9296
SMILES: O=C(NC(F)(F)[C@@]1(Cc2ccncc2)CCCNC1)c1conn1

35
C13H20O2
C -0.3495 -0.2493 -0.9064
H 0.4713 -3.7506 1.0284
H 1.7684 1.4551 -0.7522
O 0.2065 4.5204 2.1016
H 0.7727 -2.1851 -2.9733
H 1.5361 -1.0319 -0.2822
H -1.1022 -4.2028 -1.4790
H -2.0242 2.9514 2.0425
H 2.0592 -3.4526 0.3137
H -1.6414 -3.0722 -0.2353
C 0.4035 -2.7631 -0.9089
H 1.9652 3.5276 0.5980
C 0.4915 -1.3575 -0.2881
C 1.1808 -2.8550 -2.2219
H -0.3601 0.7275 -2.5877
H 2.2288 -2.5928 -2.0665
C -0.2356 1.0258 -0.1092
H -1.7414 5.2005 2.3209
H 1.1439 -3.8776 -2.6025
H -1.5092 -2.5477 -1.9220
H -1.4010 -0.5556 -0.8990
H -2.2096 0.9065 0.7039
C 1.0293 -3.7366 0.0905
C -1.0500 -3.1643 -1.1489
O 0.0812 -0.0566 -2.2534
H -0.4977 5.8885 3.3878
H 1.0398 -4.7496 -0.3146
H -1.1068 4.2455 3.6839
C -1.2860 1.4715 0.6786
C 1.0592 2.9388 0.6114
C -0.8538 4.9789 2.9162
C -1.1853 2.6363 1.4419
C 0.9428 1.7808 -0.1336
H 0.1797 -1.4255 0.7584
C -0.0059 3.3712 1.4070
SMILES: COc1ccc([C@@H](O)CC(C)(C)C)cc1

24
C7H15NO
H 0.9506 3.1178 1.0248
C 0.6445 -1.2763 0.0220
C -0.2557 -2.3637 -0.5536
H -1.1437 -2.4919 0.0694
H 1.8471 -0.9605 1.8041
H -0.5856 2.3253 1.4680
H 1.4788 -1.1196 -0.6732
H -0.5824 -2.1408 -1.5676
N 0.8359 1.0815 0.6546
C 1.2079 -1.7227 1.3662
H -1.5510 -0.1429 -1.4485
H -0.8693 -0.0522 0.9121
C -0.0867 0.0592 0.1497
C 0.2178 2.3745 0.7236
C -0.7446 0.5279 -1.1486
H 1.6399 1.1333 0.0380
H -2.1408 1.9015 -0.2532
O -0.3211 2.8324 -0.5072
H 0.0028 0.5362 -1.9474
H 0.3926 -1.9196 2.0656
H -1.6813 2.3314 -1.9090
H 0.2724 -3.3166 -0.5752
H 1.7807 -2.6433 1.2553
C -1.3086 1.9293 -0.9699
SMILES: CC(C)[C@@H]1CCOCN1